Calculated conformers (isolated molecules, atoms numbered as in the SMILES, hydrogens last, from a machine-learned potential, ±0.4 kJ/mol)

COC(=O)c1ccc(C(F)(F)F)cn1

conformer: shape | relative energy (kJ/mol)
1: C1-O2-C3-O4 0°; O2-C3-C5-C6 -180°; C7-C8-C9-F10 96° | 0.0
2: C1-O2-C3-O4 0°; O2-C3-C5-C6 0°; C7-C8-C9-F10 95° | 5.7

CN1CC[C@@H](Cl)CC1=O

1: differs in other angles | 0.0
2: differs in other angles | 0.6
3: differs in other angles | 14.9

O=C(OC(F)(F)c1ccccc1)n1cncn1

1: O1-C2-O3-C4 -5°; C2-O3-C4-F5 65°; O3-C4-C7-C8 116°; O1-C2-N13-C14 -2° | 0.0
2: O1-C2-O3-C4 -1°; C2-O3-C4-F5 -58°; O3-C4-C7-C8 2°; O1-C2-N13-C14 0° | 2.8

CS(=O)(=O)[C@@H]1CC[C@@H]1N

1: C1-S2-C5-C6 178°; C7-C8-N9-H19 82° | 0.0
2: C1-S2-C5-C6 -70°; C7-C8-N9-H19 -55° | 5.0
3: C1-S2-C5-C6 180°; C7-C8-N9-H19 -61° | 7.6
4: C1-S2-C5-C6 -80°; C7-C8-N9-H19 -172° | 11.5
5: C1-S2-C5-C6 51°; C7-C8-N9-H19 85° | 13.4

CC(C)(C)C1C=CC=CC=C1

1: C1-C2-C5-C6 59° | 0.0
2: C1-C2-C5-C6 -55° | 10.0

O=C(Cc1ccccc1)N1CC[C@@H]2CCN[C@H]21

1: O1-C2-C3-C4 111°; C2-C3-C4-C5 -32°; O1-C2-N10-C11 -8° | 0.0
2: O1-C2-C3-C4 96°; C2-C3-C4-C5 -57°; O1-C2-N10-C11 -15° | 1.3
3: O1-C2-C3-C4 -88°; C2-C3-C4-C5 49°; O1-C2-N10-C11 159° | 3.0
4: O1-C2-C3-C4 122°; C2-C3-C4-C5 -43°; O1-C2-N10-C11 162° | 4.9
5: O1-C2-C3-C4 -87°; C2-C3-C4-C5 -135°; O1-C2-N10-C11 -9° | 5.3